Computed proton affinities (gas phase, 298.15 K, from a machine-learned potential, ±2 kJ/mol):

CSc1cncc(C)c1:

| ion formed | atom | proton affinity (kJ/mol) |
| --- | --- | --- |
| CSc1c[nH+]cc(C)c1 | N | 953 |
| C[SH+]c1cncc(C)c1 | S | 826 |

CC(C)CC=CCS:

| ion formed | atom | proton affinity (kJ/mol) |
| --- | --- | --- |
| CC(C)CC=CC[SH2+] | S | 807 |